**Calculated conformers (gas phase, atoms numbered as in the SMILES, hydrogens last, from a machine-learned potential, ±0.4 kJ/mol)**

**NC[C@@H]1C(=O)NC(=O)[C@@H]1CC(=O)O**

conformer,shape,energy above the lowest (kJ/mol)
1,H14-N1-C2-C3 167°; N1-C2-C3-C4 56°; C7-C9-C10-C11 168°; C9-C10-C11-O12 1°; C10-C11-O13-H23 180°,0.0
2,H14-N1-C2-C3 162°; N1-C2-C3-C4 55°; C7-C9-C10-C11 170°; C9-C10-C11-O12 120°; C10-C11-O13-H23 -180°,6.2
3,H14-N1-C2-C3 68°; N1-C2-C3-C4 -171°; C7-C9-C10-C11 -53°; C9-C10-C11-O12 -7°; C10-C11-O13-H23 -180°,6.4
4,H14-N1-C2-C3 -67°; N1-C2-C3-C4 -66°; C7-C9-C10-C11 170°; C9-C10-C11-O12 -2°; C10-C11-O13-H23 179°,6.8
5,H14-N1-C2-C3 53°; N1-C2-C3-C4 51°; C7-C9-C10-C11 168°; C9-C10-C11-O12 -3°; C10-C11-O13-H23 180°,10.0

**NC[C@@H]1C(=O)NC(=O)[C@H]1CC(=O)O**

conformer,shape,energy above the lowest (kJ/mol)
1,H14-N1-C2-C3 -78°; N1-C2-C3-C4 56°; C7-C9-C10-C11 58°; C9-C10-C11-O12 0°; C10-C11-O13-H23 179°,0.0
2,H14-N1-C2-C3 -170°; N1-C2-C3-C4 -178°; C7-C9-C10-C11 59°; C9-C10-C11-O12 -1°; C10-C11-O13-H23 179°,3.9
3,H14-N1-C2-C3 65°; N1-C2-C3-C4 -72°; C7-C9-C10-C11 -163°; C9-C10-C11-O12 16°; C10-C11-O13-H23 -178°,8.0
4,H14-N1-C2-C3 -80°; N1-C2-C3-C4 -178°; C7-C9-C10-C11 57°; C9-C10-C11-O12 -1°; C10-C11-O13-H23 179°,8.8

**N#CN1CCO[C@@H](Cc2ccccc2)C1**

conformer,shape,energy above the lowest (kJ/mol)
1,O6-C7-C8-C9 -175°; C7-C8-C9-C10 -106°,0.0
2,O6-C7-C8-C9 -68°; C7-C8-C9-C10 82°,0.8
3,O6-C7-C8-C9 69°; C7-C8-C9-C10 105°,0.9
4,O6-C7-C8-C9 -66°; C7-C8-C9-C10 84°,2.3
5,O6-C7-C8-C9 -166°; C7-C8-C9-C10 78°,5.1

**Cc1cc(S)cnc1CC[C@@H]1CCC[C@@H]2CSCO[C@@H]2O1**

conformer,shape,energy above the lowest (kJ/mol)
1,C3-C4-S5-H26 19°; N7-C8-C9-C10 53°; C8-C9-C10-C11 63°; C9-C10-C11-C12 -173°; C14 on C15 equatorial; O21 on C20 axial,0.0
2,C3-C4-S5-H26 64°; N7-C8-C9-C10 54°; C8-C9-C10-C11 65°; C9-C10-C11-C12 -174°; C14 on C15 equatorial; O21 on C20 axial,0.3
3,C3-C4-S5-H26 163°; N7-C8-C9-C10 98°; C8-C9-C10-C11 -49°; C9-C10-C11-C12 -153°; C14 on C15 equatorial; O21 on C20 axial,1.3
4,C3-C4-S5-H26 176°; N7-C8-C9-C10 94°; C8-C9-C10-C11 -59°; C9-C10-C11-C12 -59°; C14 on C15 equatorial; O21 on C20 axial,8.0
5,C3-C4-S5-H26 129°; N7-C8-C9-C10 101°; C8-C9-C10-C11 -53°; C9-C10-C11-C12 -157°; C14 on C15 equatorial; O21 on C20 axial,8.2

**Cc1cc(S)cnc1CC[C@@H]1CCC[C@H]2CSCO[C@@H]2O1**

conformer,shape,energy above the lowest (kJ/mol)
1,C3-C4-S5-H26 3°; N7-C8-C9-C10 106°; C8-C9-C10-C11 -50°; C9-C10-C11-C12 -158°; C14 on C15 equatorial; O21 on C20 equatorial,0.0
2,C3-C4-S5-H26 177°; N7-C8-C9-C10 -61°; C8-C9-C10-C11 -66°; C9-C10-C11-C12 82°; C14 on C15 equatorial; O21 on C20 equatorial,8.7
3,C3-C4-S5-H26 -177°; N7-C8-C9-C10 95°; C8-C9-C10-C11 -58°; C9-C10-C11-C12 -61°; C14 on C15 equatorial; O21 on C20 equatorial,10.1
4,C3-C4-S5-H26 50°; N7-C8-C9-C10 -59°; C8-C9-C10-C11 -76°; C9-C10-C11-C12 -176°; C14 on C15 equatorial; O21 on C20 equatorial,11.3
5,C3-C4-S5-H26 -15°; N7-C8-C9-C10 87°; C8-C9-C10-C11 173°; C9-C10-C11-C12 64°; C14 on C15 equatorial; O21 on C20 equatorial,12.6

**Cc1cc(S)cnc1CC[C@@H]1CCC[C@H]2CSCO[C@H]2O1**

conformer,shape,energy above the lowest (kJ/mol)
1,C3-C4-S5-H26 -53°; N7-C8-C9-C10 31°; C8-C9-C10-C11 63°; C9-C10-C11-C12 -173°; C14 on C15 axial; O21 on C20 equatorial,0.0
2,C3-C4-S5-H26 -179°; N7-C8-C9-C10 89°; C8-C9-C10-C11 177°; C9-C10-C11-C12 69°; C14 on C15 axial; O21 on C20 equatorial,10.7
3,C3-C4-S5-H26 48°; N7-C8-C9-C10 88°; C8-C9-C10-C11 171°; C9-C10-C11-C12 65°; C14 on C15 axial; O21 on C20 equatorial,12.0
4,C3-C4-S5-H26 -180°; N7-C8-C9-C10 88°; C8-C9-C10-C11 -177°; C9-C10-C11-C12 -59°; C14 on C15 axial; O21 on C20 equatorial,12.7
5,C3-C4-S5-H26 -176°; N7-C8-C9-C10 -26°; C8-C9-C10-C11 -59°; C9-C10-C11-C12 -52°; C14 on C15 axial; O21 on C20 equatorial,13.7